**Calculated bond strengths (isolated molecules, 298.15 K, some bonds left out, from a machine-learned potential, ±0.02 eV)**

**OOCS**

bond	radicals formed	bond dissociation enthalpy (eV)
O-H	[O]OCS + [H]	3.814
S-H	OOC[S] + [H]	3.793
C-O	[O]O + [CH2]S	2.823
O-O	[OH] + [O]CS	1.940

**OOCC=CC1CC1**

bond	radicals formed	bond dissociation enthalpy (eV)
C-C	[CH]=CCOO + [CH]1CC1	4.821
C-H	OOC[C]=CC1CC1 + [H]	4.755
C-H	OOCC=CC1[CH]C1 + [H]	4.724
C-H	OOCC=[C]C1CC1 + [H]	4.660
C-H	OOCC=C[C]1CC1 + [H]	4.121
O-H	[O]OCC=CC1CC1 + [H]	3.734
C-O	[O]O + [CH2]C=CC1CC1	2.330
O-O	[OH] + [O]CC=CC1CC1	1.958

**C=C(CC#N)C1CC1**

bond	radicals formed	bond dissociation enthalpy (eV)
C-H	[CH]=C(CC#N)C1CC1 + [H]	4.885
C-C	C=[C]CC#N + [CH]1CC1	4.787
C-H	C=C(CC#N)C1[CH]C1 + [H]	4.752
C-C	[CH2]C(=C)C1CC1 + [C]#N	4.691
C-H	C=C(CC#N)[C]1CC1 + [H]	4.179
C-C	C=[C]C1CC1 + [CH2]C#N	3.948
C-H	C=C([CH]C#N)C1CC1 + [H]	3.605

**CC(C)C(C)N**

bond	radicals formed	bond dissociation enthalpy (eV)
C-H	[CH2]C(N)C(C)C + [H]	4.409
C-H	[CH2]C(C)C(C)N + [H]	4.389
N-H	CC(C)C(C)[NH] + [H]	4.336
C-H	C[C](C)C(C)N + [H]	4.186
C-H	C[C](N)C(C)C + [H]	3.952
C-C	[CH3] + C[CH]C(C)N	3.808
C-N	C[CH]C(C)C + [NH2]	3.704
C-C	CC(C)[CH]N + [CH3]	3.580
C-C	C[CH]C + C[CH]N	3.468

**OCC1CN(O)CCO1**

bond	radicals formed	bond dissociation enthalpy (eV)
O-H	[O]CC1CN(O)CCO1 + [H]	4.623
C-H	OCC1CN(O)C[CH]O1 + [H]	4.230
C-H	OCC1[CH]N(O)CCO1 + [H]	4.211
C-H	OC[C]1CN(O)CCO1 + [H]	4.201
C-H	OCC1CN(O)[CH]CO1 + [H]	4.180
C-O	[OH] + [CH2]C1CN(O)CCO1	4.169
C-H	O[CH]C1CN(O)CCO1 + [H]	4.151
C-C	[CH2]O + ON1C[CH]OCC1	3.773
O-H	[O]N1CCOC(CO)C1 + [H]	3.280
N-O	OCC1C[N]CCO1 + [OH]	2.725

**CS(=O)(=O)CC=NCO**

bond	radicals formed	bond dissociation enthalpy (eV)
O-H	CS(=O)(=O)CC=NC[O] + [H]	4.538
C-H	[CH2]S(=O)(=O)CC=NCO + [H]	4.537
C-H	CS(=O)(=O)C[C]=NCO + [H]	4.279
C-C	[CH2]S(C)(=O)=O + [CH]=NCO	4.050
C-H	CS(=O)(=O)[CH]C=NCO + [H]	4.026
C-O	[CH2]N=CCS(C)(=O)=O + [OH]	3.638
C-H	CS(=O)(=O)CC=N[CH]O + [H]	3.322
C-N	CS(=O)(=O)CC=[N] + [CH2]O	3.304
C-S	[CH3] + O=[S](=O)CC=NCO	3.186
C-S	C[S](=O)=O + [CH2]C=NCO	2.626

**CCCC(C)CC#N**

bond	radicals formed	bond dissociation enthalpy (eV)
C-C	[CH2]C(C)CCC + [C]#N	5.306
C-H	[CH2]C(CC#N)CCC + [H]	4.440
C-H	[CH2]CCC(C)CC#N + [H]	4.414
C-H	CC[CH]C(C)CC#N + [H]	4.310
C-H	C[CH]CC(C)CC#N + [H]	4.272
C-H	CCC[C](C)CC#N + [H]	4.263
C-H	CCCC(C)[CH]C#N + [H]	4.055
C-C	CCC[CH]CC#N + [CH3]	3.904
C-C	[CH2]CC + C[CH]CC#N	3.877
C-C	[CH2]C + [CH2]C(C)CC#N	3.860
C-C	[CH3] + [CH2]CC(C)CC#N	3.859
C-C	C[CH]CCC + [CH2]C#N	3.584

**CC=[O+][O-]**

bond	radicals formed	bond dissociation enthalpy (eV)
C-H	C[C]=[O+][O-] + [H]	4.689
C-H	[CH2]C=[O+][O-] + [H]	2.978